# Calculated bond strengths (gas phase, 298.15 K, ±2 kJ/mol)

## CC(N)C(=O)NCc1ccccc1

| bond | radicals formed | bond dissociation enthalpy (kJ/mol) |
| --- | --- | --- |
| C-H | CC(N)C(=O)NCc1cc[c]cc1 + [H] | 472 |
| C-H | CC(N)C(=O)NCc1c[c]ccc1 + [H] | 471 |
| C-H | CC(N)C(=O)NCc1[c]cccc1 + [H] | 470 |
| N-H | CC(N)C(=O)[N]Cc1ccccc1 + [H] | 460 |
| C-H | [CH2]C(N)C(=O)NCc1ccccc1 + [H] | 428 |
| N-H | CC([NH])C(=O)NCc1ccccc1 + [H] | 421 |
| C-N | CC(N)[C]=O + [NH]Cc1ccccc1 | 413 |
| C-C | [CH2]NC(=O)C(C)N + [c]1ccccc1 | 401 |
| C-N | CC(N)C([NH])=O + [CH2]c1ccccc1 | 359 |
| C-C | C[CH]N + O=[C]NCc1ccccc1 | 348 |
| C-H | C[C](N)C(=O)NCc1ccccc1 + [H] | 347 |
| C-N | C[CH]C(=O)NCc1ccccc1 + [NH2] | 345 |
| C-H | CC(N)C(=O)N[CH]c1ccccc1 + [H] | 342 |
| C-C | [CH3] + N[CH]C(=O)NCc1ccccc1 | 328 |

## CS(=O)c1ccc(Br)[nH]1

| bond | radicals formed | bond dissociation enthalpy (kJ/mol) |
| --- | --- | --- |
| C-H | CS(=O)c1c[c]c(Br)[nH]1 + [H] | 504 |
| C-H | CS(=O)c1[c]cc(Br)[nH]1 + [H] | 501 |
| C-H | [CH2]S(=O)c1ccc(Br)[nH]1 + [H] | 431 |
| N-H | CS(=O)C1=CC=C(Br)[N]1 + [H] | 376 |
| C-Br | CS(=O)c1cc[c][nH]1 + [Br] | 362 |
| C-S | C[S]=O + Brc1cc[c][nH]1 | 306 |
| C-S | [CH3] + O=[S]c1ccc(Br)[nH]1 | 209 |

## CC(C)C(=O)C=CC(O)c1ccccc1

| bond | radicals formed | bond dissociation enthalpy (kJ/mol) |
| --- | --- | --- |
| C-H | CC(C)C(=O)C=CC(O)c1cc[c]cc1 + [H] | 473 |
| C-H | CC(C)C(=O)C=CC(O)c1c[c]ccc1 + [H] | 471 |
| C-H | CC(C)C(=O)C=CC(O)c1[c]cccc1 + [H] | 471 |
| C-H | CC(C)C(=O)[C]=CC(O)c1ccccc1 + [H] | 450 |
| C-H | CC(C)C(=O)C=[C]C(O)c1ccccc1 + [H] | 448 |
| O-H | CC(C)C(=O)C=CC([O])c1ccccc1 + [H] | 448 |
| C-H | [CH2]C(C)C(=O)C=CC(O)c1ccccc1 + [H] | 424 |
| C-C | CC(C)[C]=O + [CH]=CC(O)c1ccccc1 | 404 |
| C-H | C[C](C)C(=O)C=CC(O)c1ccccc1 + [H] | 369 |
| C-C | [CH]=CC(=O)C(C)C + O[CH]c1ccccc1 | 360 |
| C-C | C[CH]C + O=[C]C=CC(O)c1ccccc1 | 342 |
| C-C | [CH3] + C[CH]C(=O)C=CC(O)c1ccccc1 | 333 |
| C-O | CC(C)C(=O)C=C[CH]c1ccccc1 + [OH] | 309 |
| C-C | CC(C)C(=O)C=C[CH]O + [c]1ccccc1 | 298 |
| C-H | CC(C)C(=O)C=C[C](O)c1ccccc1 + [H] | 263 |

## c1cc2c(cn1)NCC1CCCCCC1C2

| bond | radicals formed | bond dissociation enthalpy (kJ/mol) |
| --- | --- | --- |
| C-H | [c]1cncc2c1CC1CCCCCC1CN2 + [H] | 468 |
| C-H | [c]1cc2c(cn1)NCC1CCCCCC1C2 + [H] | 453 |
| C-H | [c]1nccc2c1NCC1CCCCCC1C2 + [H] | 444 |
| C-H | [CH]1CCCCC2CNc3cnccc3CC12 + [H] | 405 |
| C-H | [CH]1CCC2CNc3cnccc3CC2CC1 + [H] | 403 |
| C-H | [CH]1CCCCC2Cc3ccncc3NCC12 + [H] | 400 |
| C-H | [CH]1CCCC2Cc3ccncc3NCC2C1 + [H] | 400 |
| C-H | [CH]1CCCC2CNc3cnccc3CC2C1 + [H] | 400 |
| C-H | c1cc2c(cn1)NC[C]1CCCCCC1C2 + [H] | 396 |
| C-H | c1cc2c(cn1)NCC1CCCCC[C]1C2 + [H] | 392 |
| C-H | [CH]1Nc2cnccc2CC2CCCCCC12 + [H] | 375 |
| N-H | c1cc2c(cn1)[N]CC1CCCCCC1C2 + [H] | 370 |
| C-H | [CH]1c2ccncc2NCC2CCCCCC12 + [H] | 366 |

## CS(=O)(=O)COC(=O)c1cccc(CO)c1

| bond | radicals formed | bond dissociation enthalpy (kJ/mol) |
| --- | --- | --- |
| C-H | CS(=O)(=O)COC(=O)c1[c]ccc(CO)c1 + [H] | 479 |
| C-H | CS(=O)(=O)COC(=O)c1[c]c(CO)ccc1 + [H] | 477 |
| C-H | CS(=O)(=O)COC(=O)c1cc[c]c(CO)c1 + [H] | 476 |
| C-H | CS(=O)(=O)COC(=O)c1c[c]cc(CO)c1 + [H] | 473 |
| C-C | CS(=O)(=O)CO[C]=O + OCc1c[c]ccc1 | 458 |
| O-H | CS(=O)(=O)COC(=O)c1cccc(C[O])c1 + [H] | 440 |
| C-H | [CH2]S(=O)(=O)COC(=O)c1cccc(CO)c1 + [H] | 437 |
| C-O | CS(=O)(=O)C[O] + O=[C]c1cccc(CO)c1 | 420 |
| C-C | CS(=O)(=O)COC(=O)c1c[c]ccc1 + [CH2]O | 417 |
| C-H | CS(=O)(=O)[CH]OC(=O)c1cccc(CO)c1 + [H] | 415 |
| C-O | [CH2]S(C)(=O)=O + [O]C(=O)c1cccc(CO)c1 | 368 |
| C-H | CS(=O)(=O)COC(=O)c1cccc([CH]O)c1 + [H] | 349 |
| C-O | [CH2]c1cccc(C(=O)OCS(C)(=O)=O)c1 + [OH] | 341 |
| C-S | [CH3] + O=C(OC[S](=O)=O)c1cccc(CO)c1 | 301 |
| C-S | C[S](=O)=O + [CH2]OC(=O)c1cccc(CO)c1 | 281 |

## CSCC(=O)C(=O)CS(C)(=O)=O

| bond | radicals formed | bond dissociation enthalpy (kJ/mol) |
| --- | --- | --- |
| C-H | [CH2]S(=O)(=O)CC(=O)C(=O)CSC + [H] | 440 |
| C-H | CSCC(=O)C(=O)[CH]S(C)(=O)=O + [H] | 414 |
| C-H | [CH2]SCC(=O)C(=O)CS(C)(=O)=O + [H] | 404 |
| C-C | CSCC(=O)[C]=O + [CH2]S(C)(=O)=O | 358 |
| C-H | CS[CH]C(=O)C(=O)CS(C)(=O)=O + [H] | 347 |
| C-C | [CH2]SC + CS(=O)(=O)CC(=O)[C]=O | 327 |
| C-C | CSC[C]=O + CS(=O)(=O)C[C]=O | 326 |
| C-S | [CH3] + CS(=O)(=O)CC(=O)C(=O)C[S] | 324 |
| C-S | CSCC(=O)C(=O)C[S](=O)=O + [CH3] | 312 |
| C-S | C[S] + [CH2]C(=O)C(=O)CS(C)(=O)=O | 285 |
| C-S | [CH2]C(=O)C(=O)CSC + C[S](=O)=O | 268 |

## CCC1CCCC1Br

| bond | radicals formed | bond dissociation enthalpy (kJ/mol) |
| --- | --- | --- |
| C-H | [CH2]CC1CCCC1Br + [H] | 426 |
| C-H | C[CH]C1CCCC1Br + [H] | 414 |
| C-H | CCC1[CH]CCC1Br + [H] | 408 |
| C-H | CCC1C[CH]CC1Br + [H] | 406 |
| C-H | CCC1CCC[C]1Br + [H] | 402 |
| C-H | CCC1CC[CH]C1Br + [H] | 393 |
| C-H | CC[C]1CCCC1Br + [H] | 379 |
| C-C | [CH3] + [CH2]C1CCCC1Br | 377 |
| C-C | [CH2]C + BrC1[CH]CCC1 | 347 |
| C-Br | CCC1[CH]CCC1 + [Br] | 293 |